Reaction energies (computed, gas phase, 298.15 K, ±0.03 eV)

| reaction | type | ΔH (eV) |
| --- | --- | --- |
| C[Si](C)(C)Cc1ccccc1 + methane (C) -> C[Si](C)(C)C + toluene (Cc1ccccc1) | exchange of groups with methane | 0.116 |
| C[Si](C)(C)Cc1ccccc1 + nitric acid (O[N+](=O)[O-]) -> C[Si](C)(C)Cc1ccc([N+](=O)[O-])cc1 + water (O) | nitration of the aromatic ring with nitric acid | -1.373 |
| C[Si](C)(C)Cc1ccccc1 + chlorine (ClCl) -> C[Si](C)(C)C(Cl)c1ccccc1 + hydrogen chloride (Cl) | chlorination of a saturated carbon | -1.208 |
| C[Si](C)(C)Cc1ccccc1 + chlorine (ClCl) -> C[Si](C)(CCl)Cc1ccccc1 + hydrogen chloride (Cl) | chlorination of a saturated carbon | -1.145 |
| C[Si](C)(C)Cc1ccccc1 + chlorine (ClCl) -> C[Si](C)(C)Cc1cccc(Cl)c1 + hydrogen chloride (Cl) | chlorination of the aromatic ring | -1.295 |
| C[Si](C)(C)Cc1ccccc1 + chlorine (ClCl) -> C[Si](C)(C)Cc1ccc(Cl)cc1 + hydrogen chloride (Cl) | chlorination of the aromatic ring | -1.282 |
| C[Si](C)(C)Cc1ccccc1 + nitric acid (O[N+](=O)[O-]) -> C[Si](C)(C)Cc1cccc([N+](=O)[O-])c1 + water (O) | nitration of the aromatic ring with nitric acid | -1.357 |
| Cc1ccc(C(C(N)=O)c2ccccc2)cc1 + nitric acid (O[N+](=O)[O-]) -> Cc1ccc(C(C(N)=O)c2ccc([N+](=O)[O-])cc2)cc1 + water (O) | nitration of the aromatic ring with nitric acid | -1.339 |
| Cc1ccc(C(C(N)=O)c2ccccc2)cc1 + methane (C) -> acetamide (CC(N)=O) + Cc1ccc(Cc2ccccc2)cc1 | exchange of groups with methane | 0.119 |
| Cc1ccc(C(C(N)=O)c2ccccc2)cc1 + chlorine (ClCl) -> Cc1ccc(C(C(N)=O)c2ccc(Cl)cc2)cc1 + hydrogen chloride (Cl) | chlorination of the aromatic ring | -1.278 |
| Cc1ccc(C(C(N)=O)c2ccccc2)cc1 + chlorine (ClCl) -> NC(=O)C(c1ccccc1)c1ccc(CCl)cc1 + hydrogen chloride (Cl) | chlorination of a saturated carbon | -1.186 |
| Cc1ccc(C(C(N)=O)c2ccccc2)cc1 + water (O) -> Cc1ccc(C(C(=O)O)c2ccccc2)cc1 + ammonia (N) | hydrolysis of the C(=O)-N bond | 0.101 |
| Cc1ccc(C(C(N)=O)c2ccccc2)cc1 + chlorine (ClCl) -> Cc1ccc(C(C(N)=O)c2ccccc2)c(Cl)c1 + hydrogen chloride (Cl) | chlorination of the aromatic ring | -1.306 |
| Cc1ccc(C(C(N)=O)c2ccccc2)cc1 + nitric acid (O[N+](=O)[O-]) -> Cc1ccc(C(C(N)=O)c2ccccc2)cc1[N+](=O)[O-] + water (O) | nitration of the aromatic ring with nitric acid | -1.253 |
| Cc1ccc(C(C(N)=O)c2ccccc2)cc1 + chlorine (ClCl) -> Cc1ccc(C(Cl)(C(N)=O)c2ccccc2)cc1 + hydrogen chloride (Cl) | chlorination of a saturated carbon | -1.149 |
| ClC(c1ccccc1)C1CC1 -> C(=C1CC1)c1ccccc1 + hydrogen chloride (Cl) | loss of hydrogen chloride | 0.919 |
| ClC(c1ccccc1)C1CC1 + methane (C) -> methylcyclopropane (CC1CC1) + chloromethylbenzene (ClCc1ccccc1) | exchange of groups with methane | 0.255 |
| ClC(c1ccccc1)C1CC1 + chlorine (ClCl) -> ClC1CC1C(Cl)c1ccccc1 + hydrogen chloride (Cl) | chlorination of a saturated carbon | -1.190 |
| ClC(c1ccccc1)C1CC1 + water (O) -> OC(c1ccccc1)C1CC1 + hydrogen chloride (Cl) | exchange of chlorine for hydroxyl | 0.204 |
| ClC(c1ccccc1)C1CC1 + methane (C) -> toluene (Cc1ccccc1) + chloromethylcyclopropane (ClCC1CC1) | exchange of groups with methane | 0.182 |
| ClC(c1ccccc1)C1CC1 + chlorine (ClCl) -> Clc1cccc(C(Cl)C2CC2)c1 + hydrogen chloride (Cl) | chlorination of the aromatic ring | -1.270 |
| ClC(c1ccccc1)C1CC1 + hydrogen ([H][H]) -> CC(C)C(Cl)c1ccccc1 | opening of the three-membered ring with hydrogen | -1.644 |
| ClC(c1ccccc1)C1CC1 + chlorine (ClCl) -> ClC(Cl)(c1ccccc1)C1CC1 + hydrogen chloride (Cl) | chlorination of a saturated carbon | -1.128 |